# Interaction energies (calculated, gas phase, molecules kept rigid in the shapes that they have in contact, zero with the same shapes far apart, ±0.4 kJ/mol)

## CP(C)CF and COC, P···O

distance (Å): energy (kJ/mol)
3.60: -8.3
3.80: -15.3
4.00: -16.9
4.20: -16.0
4.40: -14.0
4.70: -10.8
5.00: -8.1
5.50: -4.8
6.00: -2.9
7.00: -1.2
8.00: -0.6
10.00: -0.2

## O=C=CCl and C1CCOC1, C···O

2.29: -13.6
2.49: -24.3
2.69: -26.8
2.89: -25.3
3.09: -22.3
3.39: -17.3
3.69: -13.1
4.19: -8.2
4.69: -5.3
5.69: -2.4
6.69: -1.2
8.69: -0.5

## CO and CC#N, O···C

2.58: -9.2
2.78: -18.9
2.98: -21.0
3.18: -19.9
3.38: -17.6
3.68: -13.8
3.98: -10.6
4.48: -6.9
4.98: -4.7
5.98: -2.4
6.98: -1.4
8.98: -0.6

## C=CO and CC(N)=O, H···O

1.38: -17.1
1.58: -43.5
1.78: -49.2
1.98: -46.2
2.18: -40.0
2.48: -30.2
2.78: -22.0
3.28: -12.8
3.78: -7.6
4.78: -3.2
5.78: -1.5
7.78: -0.6

## OCCN=C=S and S, H···S

2.03: -16.1
2.23: -25.7
2.43: -27.9
2.63: -26.7
2.83: -24.0
3.13: -19.4
3.43: -15.2
3.93: -9.8
4.43: -6.2
5.43: -2.5
6.43: -1.1
8.43: -0.4

## C=CC(=C)CCl and Cl, Cl···Cl

3.21: -8.3
3.41: -16.5
3.61: -18.3
3.81: -17.3
4.01: -15.2
4.31: -11.7
4.61: -8.7
5.11: -5.2
5.61: -3.1
6.61: -1.2
7.61: -0.5
9.61: -0.1